Effects of one substituent, computed (gas phase, 298.15 K, from a machine-learned potential, ±0.03 eV)

Bond dissociation enthalpy:

substituent,molecule,product,bond dissociation enthalpy (eV)
mercapto,C=CC(S)OC(=O)CP(C)C,C=C[C](S)OC(=O)CP(C)C + [H],3.635
phenyl,C=CC(OC(=O)CP(C)C)c1ccccc1,C=C[C](OC(=O)CP(C)C)c1ccccc1 + [H],3.523
methylthio,C=CC(OC(=O)CP(C)C)SC,C=C[C](OC(=O)CP(C)C)SC + [H],3.632
H,C=CCOC(=O)CP(C)C,C=C[CH]OC(=O)CP(C)C + [H],3.598
carboxy,C=CC(OC(=O)CP(C)C)C(=O)O,C=C[C](OC(=O)CP(C)C)C(=O)O + [H],3.575
tert-butyl,C=CC(OC(=O)CP(C)C)C(C)(C)C,C=C[C](OC(=O)CP(C)C)C(C)(C)C + [H],3.764
cyanomethyl,C=CC(CC#N)OC(=O)CP(C)C,C=C[C](CC#N)OC(=O)CP(C)C + [H],3.741

substituent,molecule,product,bond dissociation enthalpy (eV)
benzyl,CN(C)C(C)(C)CCc1ccccc1,CN(C)C(C)(C)[CH]Cc1ccccc1 + [H],4.273
methoxycarbonyl,COC(=O)CC(C)(C)N(C)C,COC(=O)[CH]C(C)(C)N(C)C + [H],4.116
isopropyl,CC(C)CC(C)(C)N(C)C,CC(C)[CH]C(C)(C)N(C)C + [H],4.205
ethynyl,C#CCC(C)(C)N(C)C,C#C[CH]C(C)(C)N(C)C + [H],3.828
acetamido,CC(=O)NCC(C)(C)N(C)C,CC(=O)N[CH]C(C)(C)N(C)C + [H],3.979
methylsulfonyl,CN(C)C(C)(C)CS(C)(=O)=O,CN(C)C(C)(C)[CH]S(C)(=O)=O + [H],4.315
amino,CN(C)C(C)(C)CN,CN(C)C(C)(C)[CH]N + [H],3.914
vinyl,C=CCC(C)(C)N(C)C,C=C[CH]C(C)(C)N(C)C + [H],3.752

Hydrolysis of the C(=O)-N bond with O:

substituent,molecule,product,reaction enthalpy (eV)
nitro,NC(C(=O)NC[N+](=O)[O-])C(F)(F)F,NC(C(=O)O)C(F)(F)F + NC[N+](=O)[O-],0.267
formyl,NC(C(=O)NCC=O)C(F)(F)F,NC(C(=O)O)C(F)(F)F + NCC=O,0.365
2-thienyl,NC(C(=O)NCc1cccs1)C(F)(F)F,NC(C(=O)O)C(F)(F)F + NCc1cccs1,0.377
methylsulfonyl,CS(=O)(=O)CNC(=O)C(N)C(F)(F)F,CS(=O)(=O)CN + NC(C(=O)O)C(F)(F)F,0.347
methoxy,COCNC(=O)C(N)C(F)(F)F,COCN + NC(C(=O)O)C(F)(F)F,0.288
ethyl,CCCNC(=O)C(N)C(F)(F)F,CCCN + NC(C(=O)O)C(F)(F)F,0.415
acetyl,CC(=O)CNC(=O)C(N)C(F)(F)F,CC(=O)CN + NC(C(=O)O)C(F)(F)F,0.404
cyano,N#CCNC(=O)C(N)C(F)(F)F,N#CCN + NC(C(=O)O)C(F)(F)F,0.238